Computed bonds broken and formed (isolated molecules, 298.15 K, bond dissociation enthalpies in kJ/mol, ±2 kJ/mol)

CCC=C(O)CC=O + Br → CBr + CC=C(O)CC=O: ΔH 19.5 kJ/mol
  broken: C-C in CCC=C(O)CC=O 307.5, Br-H in Br 364.7
  formed: C-Br in CBr 293.5, C-H in CC=C(O)CC=O 359.2